Calculated heats of reaction (isolated molecules, 298.15 K, machine-learned potential, ±3 kJ/mol)

{"reaction": "NCc1csc(F)n1 + nitric acid (O[N+](=O)[O-]) = NCc1nc(F)sc1[N+](=O)[O-] + water (O)", "type": "nitration of the aromatic ring with nitric acid", "delta_h_kj_per_mol": -97}
{"reaction": "NCc1csc(F)n1 + methane (C) = methylamine (CN) + Cc1csc(F)n1", "type": "exchange of groups with methane", "delta_h_kj_per_mol": 18}
{"reaction": "NCc1csc(F)n1 + chlorine (ClCl) = NCc1nc(F)sc1Cl + hydrogen chloride (Cl)", "type": "chlorination of the aromatic ring", "delta_h_kj_per_mol": -98}
{"reaction": "NCc1csc(F)n1 + chlorine (ClCl) = NC(Cl)c1csc(F)n1 + hydrogen chloride (Cl)", "type": "chlorination of a saturated carbon", "delta_h_kj_per_mol": -139}
{"reaction": "COc1cc(-c2ccccc2)ccn1 + chlorine (ClCl) = ClCOc1cc(-c2ccccc2)ccn1 + hydrogen chloride (Cl)", "type": "chlorination of a saturated carbon", "delta_h_kj_per_mol": -124}
{"reaction": "COc1cc(-c2ccccc2)ccn1 + chlorine (ClCl) = COc1cc(-c2ccc(Cl)cc2)ccn1 + hydrogen chloride (Cl)", "type": "chlorination of the aromatic ring", "delta_h_kj_per_mol": -122}
{"reaction": "COc1cc(-c2ccccc2)ccn1 + nitric acid (O[N+](=O)[O-]) = COc1cc(-c2ccc([N+](=O)[O-])cc2)ccn1 + water (O)", "type": "nitration of the aromatic ring with nitric acid", "delta_h_kj_per_mol": -126}
{"reaction": "COc1cc(-c2ccccc2)ccn1 + chlorine (ClCl) = COc1nccc(-c2ccccc2)c1Cl + hydrogen chloride (Cl)", "type": "chlorination of the aromatic ring", "delta_h_kj_per_mol": -106}
{"reaction": "CN(C)CC=CC(=O)CC(F)(F)F + hydrogen bromide (Br) = CN(C)CC(Br)CC(=O)CC(F)(F)F", "type": "addition of hydrogen bromide to the C=C bond", "delta_h_kj_per_mol": -76}
{"reaction": "CN(C)CC=CC(=O)CC(F)(F)F + methanol (CO) = COC(O)(C=CCN(C)C)CC(F)(F)F", "type": "addition of methanol to the carbonyl group", "delta_h_kj_per_mol": -29}
{"reaction": "CN(C)CC=CC(=O)CC(F)(F)F + hydrogen cyanide (C#N) = CN(C)CC=CC(O)(C#N)CC(F)(F)F", "type": "addition of hydrogen cyanide to the carbonyl group", "delta_h_kj_per_mol": -31}
{"reaction": "CN(C)CC=CC(=O)CC(F)(F)F + hydrogen chloride (Cl) = CN(C)CC(Cl)CC(=O)CC(F)(F)F", "type": "addition of hydrogen chloride to the C=C bond", "delta_h_kj_per_mol": -68}
{"reaction": "O=C(CO)c1cccc(O)c1 + methane (C) = ethanol (CCO) + O=Cc1cccc(O)c1", "type": "exchange of groups with methane", "delta_h_kj_per_mol": 40}
{"reaction": "O=C(CO)c1cccc(O)c1 + chlorine (ClCl) = O=C(CO)c1cccc(O)c1Cl + hydrogen chloride (Cl)", "type": "chlorination of the aromatic ring", "delta_h_kj_per_mol": -106}
{"reaction": "O=C(CO)c1cccc(O)c1 + hydrogen ([H][H]) = OCC(O)c1cccc(O)c1", "type": "hydrogenation of the C=O bond", "delta_h_kj_per_mol": -52}
{"reaction": "O=C(CO)c1cccc(O)c1 + hydroxylamine (NO) = OCC(=NO)c1cccc(O)c1 + water (O)", "type": "oxime formation", "delta_h_kj_per_mol": -29}
{"reaction": "COC(=O)N1CCC(c2ccccc2)CC1=O + water (O) = methanol (CO) + O=C(O)N1CCC(c2ccccc2)CC1=O", "type": "hydrolysis of the C(=O)-O bond", "delta_h_kj_per_mol": -15}
{"reaction": "COC(=O)N1CCC(c2ccccc2)CC1=O + chlorine (ClCl) = COC(=O)N1CCC(Cl)(c2ccccc2)CC1=O + hydrogen chloride (Cl)", "type": "chlorination of a saturated carbon", "delta_h_kj_per_mol": -125}
{"reaction": "COC(=O)N1CCC(c2ccccc2)CC1=O + nitric acid (O[N+](=O)[O-]) = COC(=O)N1CCC(c2cccc([N+](=O)[O-])c2)CC1=O + water (O)", "type": "nitration of the aromatic ring with nitric acid", "delta_h_kj_per_mol": -127}
{"reaction": "COC(=O)N1CCC(c2ccccc2)CC1=O + nitric acid (O[N+](=O)[O-]) = COC(=O)N1CCC(c2ccccc2[N+](=O)[O-])CC1=O + water (O)", "type": "nitration of the aromatic ring with nitric acid", "delta_h_kj_per_mol": -114}
{"reaction": "COC(=O)CNCOC(C)=O + chlorine (ClCl) = COC(=O)C(Cl)NCOC(C)=O + hydrogen chloride (Cl)", "type": "chlorination of a saturated carbon", "delta_h_kj_per_mol": -126}
{"reaction": "COC(=O)CNCOC(C)=O + chlorine (ClCl) = COC(=O)CNCOC(=O)CCl + hydrogen chloride (Cl)", "type": "chlorination of a saturated carbon", "delta_h_kj_per_mol": -91}
{"reaction": "COC(=O)CNCOC(C)=O + water (O) = acetic acid (CC(=O)O) + COC(=O)CNCO", "type": "hydrolysis of the C(=O)-O bond", "delta_h_kj_per_mol": 15}
{"reaction": "COC(=O)CNCOC(C)=O + methane (C) = CCNCOC(C)=O + methyl formate (COC=O)", "type": "exchange of groups with methane", "delta_h_kj_per_mol": 28}
{"reaction": "O=[N+]([O-])c1nc(-c2ccccc2)cs1 + nitric acid (O[N+](=O)[O-]) = O=[N+]([O-])c1cccc(-c2csc([N+](=O)[O-])n2)c1 + water (O)", "type": "nitration of the aromatic ring with nitric acid", "delta_h_kj_per_mol": -125}
{"reaction": "O=[N+]([O-])c1nc(-c2ccccc2)cs1 + nitric acid (O[N+](=O)[O-]) = O=[N+]([O-])c1nc(-c2ccccc2[N+](=O)[O-])cs1 + water (O)", "type": "nitration of the aromatic ring with nitric acid", "delta_h_kj_per_mol": -103}
{"reaction": "O=[N+]([O-])c1nc(-c2ccccc2)cs1 + chlorine (ClCl) = O=[N+]([O-])c1nc(-c2cccc(Cl)c2)cs1 + hydrogen chloride (Cl)", "type": "chlorination of the aromatic ring", "delta_h_kj_per_mol": -122}
{"reaction": "O=[N+]([O-])c1nc(-c2ccccc2)cs1 + 3 hydrogen ([H][H]) = Nc1nc(-c2ccccc2)cs1 + 2 water (O)", "type": "reduction of the nitro group with hydrogen", "delta_h_kj_per_mol": -497}
{"reaction": "NS(=O)(=O)c1nncs1 + nitric acid (O[N+](=O)[O-]) = NS(=O)(=O)c1nnc([N+](=O)[O-])s1 + water (O)", "type": "nitration of the aromatic ring with nitric acid", "delta_h_kj_per_mol": -75}
{"reaction": "NS(=O)(=O)c1nncs1 + chlorine (ClCl) = NS(=O)(=O)c1nnc(Cl)s1 + hydrogen chloride (Cl)", "type": "chlorination of the aromatic ring", "delta_h_kj_per_mol": -104}
{"reaction": "C#CCC(=O)Nc1cccc(C(=O)OC)c1 + water (O) = carboxymethylacetylene (C#CCC(=O)O) + COC(=O)c1cccc(N)c1", "type": "hydrolysis of the C(=O)-N bond", "delta_h_kj_per_mol": 23}
{"reaction": "C#CCC(=O)Nc1cccc(C(=O)OC)c1 + chlorine (ClCl) = C#CCC(=O)Nc1cccc(C(=O)OCCl)c1 + hydrogen chloride (Cl)", "type": "chlorination of a saturated carbon", "delta_h_kj_per_mol": -116}
{"reaction": "C#CCC(=O)Nc1cccc(C(=O)OC)c1 + methane (C) = C#CCC(=O)Nc1cccc(C)c1 + methyl formate (COC=O)", "type": "exchange of groups with methane", "delta_h_kj_per_mol": 42}
{"reaction": "C#CCC(=O)Nc1cccc(C(=O)OC)c1 + nitric acid (O[N+](=O)[O-]) = C#CCC(=O)Nc1ccc([N+](=O)[O-])c(C(=O)OC)c1 + water (O)", "type": "nitration of the aromatic ring with nitric acid", "delta_h_kj_per_mol": -97}
{"reaction": "CCC1C=CCOO1 + water (O) = CCC1CC(O)COO1", "type": "addition of water to the C=C bond", "delta_h_kj_per_mol": -49}
{"reaction": "CCC1C=CCOO1 + chlorine (ClCl) = CCC1C=CC(Cl)OO1 + hydrogen chloride (Cl)", "type": "chlorination of a saturated carbon", "delta_h_kj_per_mol": -132}
{"reaction": "CCC1C=CCOO1 + hydrogen chloride (Cl) = CCC1CC(Cl)COO1", "type": "addition of hydrogen chloride to the C=C bond", "delta_h_kj_per_mol": -71}
{"reaction": "CCC1C=CCOO1 + water (O) = CCC1OOCCC1O", "type": "addition of water to the C=C bond", "delta_h_kj_per_mol": -48}
{"reaction": "O=COCc1ccccc1 + chlorine (ClCl) = O=COC(Cl)c1ccccc1 + hydrogen chloride (Cl)", "type": "chlorination of a saturated carbon", "delta_h_kj_per_mol": -120}
{"reaction": "O=COCc1ccccc1 + water (O) = formic acid (O=CO) + benzyl alcohol (OCc1ccccc1)", "type": "hydrolysis of the C(=O)-O bond", "delta_h_kj_per_mol": 18}
{"reaction": "O=COCc1ccccc1 + chlorine (ClCl) = O=COCc1cccc(Cl)c1 + hydrogen chloride (Cl)", "type": "chlorination of the aromatic ring", "delta_h_kj_per_mol": -122}
{"reaction": "O=COCc1ccccc1 + methane (C) = methyl formate (COC=O) + toluene (Cc1ccccc1)", "type": "exchange of groups with methane", "delta_h_kj_per_mol": 16}
{"reaction": "C=Cc1cc(C)on1 + hydrogen bromide (Br) = Cc1cc(CCBr)no1", "type": "addition of hydrogen bromide to the C=C bond", "delta_h_kj_per_mol": -62}
{"reaction": "C=Cc1cc(C)on1 + hydrogen chloride (Cl) = Cc1cc(CCCl)no1", "type": "addition of hydrogen chloride to the C=C bond", "delta_h_kj_per_mol": -53}
{"reaction": "C=Cc1cc(C)on1 + nitric acid (O[N+](=O)[O-]) = C=Cc1noc(C)c1[N+](=O)[O-] + water (O)", "type": "nitration of the aromatic ring with nitric acid", "delta_h_kj_per_mol": -101}
{"reaction": "C=Cc1cc(C)on1 + water (O) = Cc1cc(C(C)O)no1", "type": "addition of water to the C=C bond", "delta_h_kj_per_mol": -40}